Interaction energies (calculated, isolated molecules, molecules kept rigid in the shapes that they have in contact, zero with the same shapes far apart, from a machine-learned potential, ±0.4 kJ/mol)

**C[P@@H]CC#N and C1CO1, P···O**

distance (Å): energy (kJ/mol)
2.75: -14
2.95: -21
3.15: -23
3.35: -22
3.55: -19
3.85: -16
4.15: -12
4.65: -8
5.15: -5
6.15: -2
7.15: -1
9.15: 0

**C=CC(=C)C#N and CO, C···O**

2.79: -13
2.99: -21
3.19: -23
3.39: -22
3.59: -20
3.89: -16
4.19: -12
4.69: -8
5.19: -5
6.19: -2
7.19: -1
9.19: -1

**CO[C@@H]1CCN1 and NC=O, N···H**

1.61: -21
1.81: -40
2.01: -45
2.21: -42
2.41: -38
2.71: -30
3.01: -23
3.51: -14
4.01: -9
5.01: -4
6.01: -2
8.01: -1

**C[C@@H](F)N(C)C and CC(=O)O, F···H**

1.42: -3
1.62: -20
1.82: -24
2.02: -22
2.22: -19
2.52: -14
2.82: -10
3.32: -5
3.82: -3
4.82: -1
5.82: 0
7.82: 0

**CCO and CC(C)(C)C, O···C**

3.19: -6
3.39: -9
3.59: -10
3.79: -10
3.99: -9
4.29: -7
4.59: -5
5.09: -3
5.59: -2
6.59: -1
7.59: 0
9.59: 0

**C[C@@H](F)[N+](=O)[O-] and Nc1ccccc1, O···C**

2.83: -16
3.03: -26
3.23: -28
3.43: -27
3.63: -24
3.93: -19
4.23: -15
4.73: -10
5.23: -7
6.23: -4
7.23: -2
9.23: -1